Computed reaction enthalpies from bond strengths (isolated molecules, 298.15 K, bond dissociation enthalpies in kJ/mol, ±2 kJ/mol)

O=[N+]([O-])C1C=COC=C1 + chlorine, ClCl → O=[N+]([O-])C1(Cl)C=COC=C1 + hydrogen chloride, Cl: ΔH -116.4 kJ/mol
  broken: C-H in O=[N+]([O-])C1C=COC=C1 295.9, Cl-Cl in chlorine, ClCl 242.0
  formed: C-Cl in O=[N+]([O-])C1(Cl)C=COC=C1 223.2, H-Cl in hydrogen chloride, Cl 431.1

OCC1C=COC=C1 + hydrogen fluoride, F → FCC1C=COC=C1 + water, O: ΔH -1.2 kJ/mol
  broken: C-O in OCC1C=COC=C1 400.3, F-H in hydrogen fluoride, F 570.3
  formed: C-F in FCC1C=COC=C1 475.4, O-H in water, O 496.4

BrC1C=CCCC1 + chloromethane, CCl → methane, C + ClC1CC=CC(Br)C1: ΔH -29.3 kJ/mol
  broken: H-C in BrC1C=CCCC1 416.0, C-Cl in chloromethane, CCl 349.7
  formed: H-C in methane, C 438.0, C-Cl in ClC1CC=CC(Br)C1 357.0